Conformers, calculated (gas phase, atoms numbered as in the SMILES, hydrogens last, machine-learned potential, ±0.1 kcal/mol)

CCCCCCN(C)C

conformer,shape,energy above the lowest (kcal/mol)
1,C1-C2-C3-C4 180°; C2-C3-C4-C5 179°; C3-C4-C5-C6 -177°; C4-C5-C6-N7 -57°; C5-C6-N7-C8 172°,0.00
2,C1-C2-C3-C4 -180°; C2-C3-C4-C5 -180°; C3-C4-C5-C6 180°; C4-C5-C6-N7 174°; C5-C6-N7-C8 -170°,0.19
3,C1-C2-C3-C4 175°; C2-C3-C4-C5 59°; C3-C4-C5-C6 56°; C4-C5-C6-N7 53°; C5-C6-N7-C8 66°,0.36
4,C1-C2-C3-C4 65°; C2-C3-C4-C5 177°; C3-C4-C5-C6 -178°; C4-C5-C6-N7 -56°; C5-C6-N7-C8 172°,0.51
5,C1-C2-C3-C4 176°; C2-C3-C4-C5 65°; C3-C4-C5-C6 179°; C4-C5-C6-N7 -58°; C5-C6-N7-C8 -67°,0.59

CCO[C@]12CC[C@@]1(C(N)=O)C[C@@H](O)N2

conformer,shape,energy above the lowest (kcal/mol)
1,C1-C2-O3-C4 -169°; C2-O3-C4-C5 174°; C6-C7-C8-N9 -65°; C7-C8-N9-H24 -28°; C11-C12-O13-H29 -76°; hydrogen bond N9-H···O3 2.08 Å,0.00
2,C1-C2-O3-C4 174°; C2-O3-C4-C5 -73°; C6-C7-C8-N9 -146°; C7-C8-N9-H24 29°; C11-C12-O13-H29 -78°; hydrogen bond N9-H···O3 1.99 Å,1.72
3,C1-C2-O3-C4 -68°; C2-O3-C4-C5 -168°; C6-C7-C8-N9 -65°; C7-C8-N9-H24 -30°; C11-C12-O13-H29 -76°; hydrogen bond N9-H···O3 2.09 Å,2.09
4,C1-C2-O3-C4 176°; C2-O3-C4-C5 -61°; C6-C7-C8-N9 -150°; C7-C8-N9-H24 30°; C11-C12-O13-H29 64°; hydrogen bond N9-H···O3 2.01 Å,2.79
5,C1-C2-O3-C4 166°; C2-O3-C4-C5 35°; C6-C7-C8-N9 -155°; C7-C8-N9-H24 25°; C11-C12-O13-H29 -75°; hydrogen bond N9-H···O3 2.23 Å,3.42